Acidities, calculated (gas phase, 298.15 K, ±3 kJ/mol):

CSc1cccc2ccc(C(N)=O)cc12:

ion formed: atom | deprotonation enthalpy (kJ/mol)
CSc1cccc2ccc(C([NH-])=O)cc12: N | 1467

CSc1cccc2ccc(O)cc12:

CSc1cccc2ccc([O-])cc12: O | 1425

CSc1cccc2ccc(OC(C)=O)cc12:

[CH2-]C(=O)Oc1ccc2cccc(SC)c2c1: C | 1494